Proton affinities, computed (isolated molecules, 298.15 K, machine-learned potential, ±1.8 kJ/mol)

C=NOC(=O)CC:

ion formed: atom | proton affinity (kJ/mol)
C=[NH+]OC(=O)CC: N | 854.4
C=NOC(=[OH+])CC: O | 851.4

C1NC2CSCC12:

C1[NH2+]C2CSCC12: N | 954.2
C1NC2C[SH+]CC12: S | 877.0